Proton affinities of Clc1cnc(Br)nc1 (computed, gas phase, 298.15 K, ±1.9 kJ/mol)

| ion formed | atom | proton affinity (kJ/mol) |
| --- | --- | --- |
| Clc1cnc(Br)[nH+]c1 | N | 854.0 |